Isomers, computed (isolated molecules, 298.15 K, from a machine-learned potential, ±0.2 kcal/mol)

C13H18N4O2S

{"isomer": "C#C[C@H]1CCO[C@@H]1S[C@@H](CCCc1ncn[nH]1)C(N)=O", "relative_enthalpy_kcal_per_mol": 0.0}
{"isomer": "C#C[C@H]1CCO[C@@H]1S[C@H](CCCc1ncn[nH]1)C(N)=O", "relative_enthalpy_kcal_per_mol": 0.0}
{"isomer": "C#C[C@H]1CCO[C@H]1S[C@H](CCCc1ncn[nH]1)C(N)=O", "relative_enthalpy_kcal_per_mol": 0.5}
{"isomer": "C#C[C@H]1CCO[C@H]1S[C@@H](CCCc1ncn[nH]1)C(N)=O", "relative_enthalpy_kcal_per_mol": 0.7}

C11H20OS

{"isomer": "C=C[C@H](OC/C=C\\SC)C(C)(C)C", "relative_enthalpy_kcal_per_mol": 0.0}
{"isomer": "C=C[C@H](OC/C=C/SC)C(C)(C)C", "relative_enthalpy_kcal_per_mol": 0.5}

C8H11NO5

{"isomer": "CC(=O)NC(=O)/C=C/[C@H](O)CC(=O)O", "relative_enthalpy_kcal_per_mol": 0.0}
{"isomer": "CC(=O)NC(=O)/C=C\\[C@H](O)CC(=O)O", "relative_enthalpy_kcal_per_mol": 1.4}

C8H16BrNO2S

{"isomer": "CN(C)[C@]1(Br)CCC[C@](O)(CO)S1", "relative_enthalpy_kcal_per_mol": 0.0}
{"isomer": "CN(C)[C@]1(Br)CCC[C@@](O)(CO)S1", "relative_enthalpy_kcal_per_mol": 2.0}